Electron affinities of radicals, calculated (isolated molecules, 298.15 K, machine-learned potential, ±1.9 kJ/mol)

radical: anion; electron affinity (kJ/mol)
O=C1[CH]CC(CCl)N1: O=C1[CH-]CC(CCl)N1; 162
O=C1CCC(CCl)[N]1: O=C1CCC(CCl)[N-]1; 291